**Conformers (computed, gas phase, atoms numbered as in the SMILES, hydrogens last, ±0.4 kJ/mol)**

CP(C)NN[C@H]1CC[C@H]1[C@H](O)c1ccncc1

| conformer | shape | ΔE (kJ/mol) |
| --- | --- | --- |
| 1 | C1-P2-N4-N5 61°; P2-N4-N5-C6 -148°; N4-N5-C6-C7 66°; C8-C9-C10-O11 46°; C9-C10-O11-H33 39° | 0.00 |
| 2 | C1-P2-N4-N5 167°; P2-N4-N5-C6 169°; N4-N5-C6-C7 178°; C8-C9-C10-O11 53°; C9-C10-O11-H33 58° | 2.72 |
| 3 | C1-P2-N4-N5 -39°; P2-N4-N5-C6 -153°; N4-N5-C6-C7 73°; C8-C9-C10-O11 -70°; C9-C10-O11-H33 177° | 7.32 |
| 4 | C1-P2-N4-N5 -40°; P2-N4-N5-C6 -151°; N4-N5-C6-C7 73°; C8-C9-C10-O11 -69°; C9-C10-O11-H33 53° | 9.35 |
| 5 | C1-P2-N4-N5 40°; P2-N4-N5-C6 145°; N4-N5-C6-C7 73°; C8-C9-C10-O11 52°; C9-C10-O11-H33 -76°; hydrogen bond N5-H···O11 2.22 Å | 11.34 |

CP(C)NN[C@H]1CC[C@H]1[C@@H](O)c1ccncc1

| conformer | shape | ΔE (kJ/mol) |
| --- | --- | --- |
| 1 | C1-P2-N4-N5 169°; P2-N4-N5-C6 -85°; N4-N5-C6-C7 178°; C8-C9-C10-O11 170°; C9-C10-O11-H33 -64° | 0.00 |
| 2 | C1-P2-N4-N5 -100°; P2-N4-N5-C6 -87°; N4-N5-C6-C7 173°; C8-C9-C10-O11 53°; C9-C10-O11-H33 59° | 2.68 |
| 3 | C1-P2-N4-N5 -179°; P2-N4-N5-C6 169°; N4-N5-C6-C7 -180°; C8-C9-C10-O11 178°; C9-C10-O11-H33 -48° | 10.50 |
| 4 | C1-P2-N4-N5 65°; P2-N4-N5-C6 180°; N4-N5-C6-C7 162°; C8-C9-C10-O11 48°; C9-C10-O11-H33 41° | 14.39 |
| 5 | C1-P2-N4-N5 -78°; P2-N4-N5-C6 -81°; N4-N5-C6-C7 -170°; C8-C9-C10-O11 174°; C9-C10-O11-H33 -33° | 16.36 |

CP(C)NN[C@H]1CC[C@@H]1[C@@H](O)c1ccncc1

| conformer | shape | ΔE (kJ/mol) |
| --- | --- | --- |
| 1 | C1-P2-N4-N5 179°; P2-N4-N5-C6 162°; N4-N5-C6-C7 -178°; C8-C9-C10-O11 -178°; C9-C10-O11-H33 37° | 0.00 |
| 2 | C1-P2-N4-N5 39°; P2-N4-N5-C6 106°; N4-N5-C6-C7 72°; C8-C9-C10-O11 73°; C9-C10-O11-H33 -50° | 5.78 |
| 3 | C1-P2-N4-N5 60°; P2-N4-N5-C6 -150°; N4-N5-C6-C7 76°; C8-C9-C10-O11 69°; C9-C10-O11-H33 179° | 8.98 |
| 4 | C1-P2-N4-N5 -88°; P2-N4-N5-C6 138°; N4-N5-C6-C7 -164°; C8-C9-C10-O11 -174°; C9-C10-O11-H33 32° | 10.38 |
| 5 | C1-P2-N4-N5 61°; P2-N4-N5-C6 164°; N4-N5-C6-C7 178°; C8-C9-C10-O11 -179°; C9-C10-O11-H33 178°; hydrogen bond N4-H···O11 2.04 Å | 13.56 |

C1CC[C@H]2[C@H](C1)C[C@H]1OCNCC[C@H]21

| conformer | shape | ΔE (kJ/mol) |
| --- | --- | --- |
| 1 | C14 on C4 equatorial; C7 on C5 equatorial | 0.00 |
| 2 | C14 on C4 equatorial; C7 on C5 equatorial | 9.31 |
| 3 | differs in other angles | 24.62 |
| 4 | differs in other angles | 28.20 |
| 5 | differs in other angles | 31.95 |

C1CC[C@H]2[C@H](C1)C[C@H]1OCNCC[C@@H]21

| conformer | shape | ΔE (kJ/mol) |
| --- | --- | --- |
| 1 | C14 on C4 equatorial; C7 on C5 equatorial | 0.00 |
| 2 | C14 on C4 equatorial; C7 on C5 equatorial | 13.15 |
| 3 | C14 on C4 equatorial; C7 on C5 equatorial | 19.92 |
| 4 | differs in other angles | 27.45 |

C1CC[C@H]2[C@H](C1)C[C@@H]1OCNCC[C@@H]21

| conformer | shape | ΔE (kJ/mol) |
| --- | --- | --- |
| 1 | C14 on C4 equatorial; C7 on C5 equatorial | 0.00 |
| 2 | C14 on C4 equatorial; C7 on C5 equatorial | 2.96 |
| 3 | C14 on C4 equatorial; C7 on C5 equatorial | 7.36 |
| 4 | C14 on C4 equatorial; C7 on C5 equatorial | 9.89 |